# Calculated conformers of C[C@@H]1CC[C@]2(C(N)=O)C[C@]12S(N)(=O)=O (gas phase, atoms numbered as in the SMILES, hydrogens last, ±0.1 kcal/mol)

conformer	shape	ΔE (kcal/mol)
1	C4-C5-C6-N7 -115°; C5-C6-N7-H23 -172°; C9-C10-S11-N12 138°; C10-S11-N12-H27 -55°; hydrogen bond N12-H···O8 2.02 Å	0.00
2	C4-C5-C6-N7 11°; C5-C6-N7-H23 172°; C9-C10-S11-N12 5°; C10-S11-N12-H27 56°; hydrogen bond N12-H···O8 1.93 Å	1.81
3	C4-C5-C6-N7 173°; C5-C6-N7-H23 4°; C9-C10-S11-N12 129°; C10-S11-N12-H27 -88°; hydrogen bond N7-H···O14 1.94 Å	3.05
4	C4-C5-C6-N7 74°; C5-C6-N7-H23 21°; C9-C10-S11-N12 26°; C10-S11-N12-H27 109°; hydrogen bond N7-H···O14 2.22 Å	3.96
5	C4-C5-C6-N7 72°; C5-C6-N7-H23 28°; C9-C10-S11-N12 -96°; C10-S11-N12-H27 109°	4.32